Acidities (computed, gas phase, 298.15 K, machine-learned potential, ±2 kJ/mol)

CC(=O)c1ccc(S)o1:

| ion formed | atom | deprotonation enthalpy (kJ/mol) |
| --- | --- | --- |
| CC(=O)c1ccc([S-])o1 | S | 1354 |
| [CH2-]C(=O)c1ccc(S)o1 | C | 1502 |

CN(C)c1ccc(N)o1:

| ion formed | atom | deprotonation enthalpy (kJ/mol) |
| --- | --- | --- |
| CN(C)c1ccc([NH-])o1 | N | 1531 |